**Conformers, calculated (isolated molecules, atoms numbered as in the SMILES, hydrogens last, from a machine-learned potential, ±0.4 kJ/mol)**

C/C=C\n1cc2ncc(S(C)(=O)=O)cc2c1N

| conformer | shape | energy above the lowest (kJ/mol) |
| --- | --- | --- |
| 1 | C2-C3-N4-C5 44°; C8-C9-S10-C11 76°; C15-C16-N17-H29 4° | 0.00 |
| 2 | C2-C3-N4-C5 43°; C8-C9-S10-C11 -77°; C15-C16-N17-H29 10° | 0.41 |
| 3 | C2-C3-N4-C5 124°; C8-C9-S10-C11 -75°; C15-C16-N17-H29 157° | 1.85 |
| 4 | C2-C3-N4-C5 122°; C8-C9-S10-C11 77°; C15-C16-N17-H29 154° | 2.62 |

CC(=O)c1c[nH]c2cc(CN)ccc12

| conformer | shape | energy above the lowest (kJ/mol) |
| --- | --- | --- |
| 1 | C1-C2-C4-C5 -1°; C8-C9-C10-N11 -29°; C9-C10-N11-H23 175° | 0.00 |
| 2 | C1-C2-C4-C5 -1°; C8-C9-C10-N11 100°; C9-C10-N11-H23 60° | 1.13 |
| 3 | C1-C2-C4-C5 179°; C8-C9-C10-N11 -29°; C9-C10-N11-H23 -67° | 3.52 |
| 4 | C1-C2-C4-C5 180°; C8-C9-C10-N11 100°; C9-C10-N11-H23 59° | 5.01 |

CP(C)[C@@H]1C[C@@H]2CCN[C@@]2(CC(=O)N2CCCOC2)C[C@@H](N)S1

| conformer | shape | energy above the lowest (kJ/mol) |
| --- | --- | --- |
| 1 | C1-P2-C4-C5 -165°; N9-C10-C11-C12 59°; C10-C11-C12-O13 -60°; C11-C12-N14-C15 -4°; C20-C21-N22-H52 52°; hydrogen bond N9-H···O13 2.10 Å | 0.00 |
| 2 | C1-P2-C4-C5 79°; N9-C10-C11-C12 65°; C10-C11-C12-O13 -14°; C11-C12-N14-C15 169°; C20-C21-N22-H52 -172°; hydrogen bond N9-H···O13 2.21 Å | 3.24 |
| 3 | C1-P2-C4-C5 -62°; N9-C10-C11-C12 57°; C10-C11-C12-O13 -13°; C11-C12-N14-C15 169°; C20-C21-N22-H52 -169°; hydrogen bond N9-H···O13 2.11 Å | 11.69 |
| 4 | C1-P2-C4-C5 -176°; N9-C10-C11-C12 56°; C10-C11-C12-O13 -6°; C11-C12-N14-C15 -12°; C20-C21-N22-H52 -167°; hydrogen bond N9-H···O13 2.15 Å | 13.90 |
| 5 | C1-P2-C4-C5 -48°; N9-C10-C11-C12 59°; C10-C11-C12-O13 77°; C11-C12-N14-C15 16°; C20-C21-N22-H52 68° | 19.42 |

CP(C)[C@@H]1C[C@@H]2CCN[C@]2(CC(=O)N2CCCOC2)C[C@@H](N)S1

| conformer | shape | energy above the lowest (kJ/mol) |
| --- | --- | --- |
| 1 | C1-P2-C4-C5 -175°; N9-C10-C11-C12 -56°; C10-C11-C12-O13 69°; C11-C12-N14-C15 -169°; C20-C21-N22-H52 71°; hydrogen bond N9-H···O13 2.22 Å | 0.00 |
| 2 | C1-P2-C4-C5 82°; N9-C10-C11-C12 -57°; C10-C11-C12-O13 4°; C11-C12-N14-C15 170°; C20-C21-N22-H52 -58°; hydrogen bond N9-H···O13 2.18 Å | 9.63 |
| 3 | C1-P2-C4-C5 -161°; N9-C10-C11-C12 45°; C10-C11-C12-O13 79°; C11-C12-N14-C15 173°; C20-C21-N22-H52 -179°; hydrogen bond N9-H···O18 2.20 Å | 10.51 |
| 4 | C1-P2-C4-C5 -38°; N9-C10-C11-C12 180°; C10-C11-C12-O13 -74°; C11-C12-N14-C15 1°; C20-C21-N22-H52 -178° | 16.75 |
| 5 | C1-P2-C4-C5 75°; N9-C10-C11-C12 56°; C10-C11-C12-O13 86°; C11-C12-N14-C15 -170°; C20-C21-N22-H52 -173° | 16.97 |

CP(C)[C@@H]1C[C@@H]2CCN[C@]2(CC(=O)N2CCCOC2)C[C@H](N)S1

| conformer | shape | energy above the lowest (kJ/mol) |
| --- | --- | --- |
| 1 | C1-P2-C4-C5 -61°; N9-C10-C11-C12 -64°; C10-C11-C12-O13 28°; C11-C12-N14-C15 -176°; C20-C21-N22-H52 -61°; hydrogen bond N9-H···O13 2.15 Å | 0.00 |
| 2 | C1-P2-C4-C5 173°; N9-C10-C11-C12 -66°; C10-C11-C12-O13 47°; C11-C12-N14-C15 172°; C20-C21-N22-H52 -174°; hydrogen bond N9-H···O13 2.09 Å | 5.34 |
| 3 | C1-P2-C4-C5 -73°; N9-C10-C11-C12 -64°; C10-C11-C12-O13 61°; C11-C12-N14-C15 171°; C20-C21-N22-H52 -169°; hydrogen bond N9-H···O13 2.11 Å | 9.34 |
| 4 | C1-P2-C4-C5 -70°; N9-C10-C11-C12 94°; C10-C11-C12-O13 95°; C11-C12-N14-C15 178°; C20-C21-N22-H52 -56° | 13.44 |
| 5 | C1-P2-C4-C5 -175°; N9-C10-C11-C12 -60°; C10-C11-C12-O13 65°; C11-C12-N14-C15 5°; C20-C21-N22-H52 -55°; hydrogen bond N9-H···O13 2.18 Å | 15.18 |

CP(C)[C@@H]1C[C@H]2CCN[C@@]2(CC(=O)N2CCCOC2)C[C@H](N)S1

| conformer | shape | energy above the lowest (kJ/mol) |
| --- | --- | --- |
| 1 | C1-P2-C4-C5 -65°; N9-C10-C11-C12 -58°; C10-C11-C12-O13 71°; C11-C12-N14-C15 178°; C20-C21-N22-H52 -63°; hydrogen bond N9-H···O13 2.29 Å | 0.00 |
| 2 | C1-P2-C4-C5 75°; N9-C10-C11-C12 62°; C10-C11-C12-O13 -25°; C11-C12-N14-C15 173°; C20-C21-N22-H52 -63°; hydrogen bond N9-H···O13 2.15 Å | 0.61 |
| 3 | C1-P2-C4-C5 -158°; N9-C10-C11-C12 59°; C10-C11-C12-O13 -23°; C11-C12-N14-C15 7°; C20-C21-N22-H52 -81°; hydrogen bond N9-H···O13 2.10 Å | 5.62 |
| 4 | C1-P2-C4-C5 -62°; N9-C10-C11-C12 58°; C10-C11-C12-O13 -10°; C11-C12-N14-C15 -167°; C20-C21-N22-H52 177°; hydrogen bond N9-H···O13 2.15 Å | 6.36 |
| 5 | C1-P2-C4-C5 70°; N9-C10-C11-C12 -52°; C10-C11-C12-O13 75°; C11-C12-N14-C15 3°; C20-C21-N22-H52 -61°; hydrogen bond N9-H···O13 2.30 Å | 20.57 |